Enthalpies of homolysis, calculated (gas phase, 298.15 K, some bonds left out, ±0.6 kcal/mol)

**C=CC1OCC(C=C[Si](C)(C)C)(S(=O)(=O)c2ccccc2)S1**

{"bond": "C-C", "radicals_formed": "[CH]=C + C[Si](C)(C)C=CC1(S(=O)(=O)c2ccccc2)CO[CH]S1", "enthalpy_of_homolysis_kcal_per_mol": 95.9}
{"bond": "C-C", "radicals_formed": "C=CC1OC[C](S(=O)(=O)c2ccccc2)S1 + [CH]=C[Si](C)(C)C", "enthalpy_of_homolysis_kcal_per_mol": 90.3}
{"bond": "C-Si", "radicals_formed": "[CH]=CC1(S(=O)(=O)c2ccccc2)COC(C=C)S1 + C[Si](C)C", "enthalpy_of_homolysis_kcal_per_mol": 104.6}
{"bond": "C-Si", "radicals_formed": "C=CC1OCC(C=C[Si](C)C)(S(=O)(=O)c2ccccc2)S1 + [CH3]", "enthalpy_of_homolysis_kcal_per_mol": 91.4}
{"bond": "C-S", "radicals_formed": "C=CC1OC[C](C=C[Si](C)(C)C)S1 + O=[S](=O)c1ccccc1", "enthalpy_of_homolysis_kcal_per_mol": 51.0}
{"bond": "C-H", "radicals_formed": "[CH]=CC1OCC(C=C[Si](C)(C)C)(S(=O)(=O)c2ccccc2)S1 + [H]", "enthalpy_of_homolysis_kcal_per_mol": 112.3}
{"bond": "C-H", "radicals_formed": "C=[C]C1OCC(C=C[Si](C)(C)C)(S(=O)(=O)c2ccccc2)S1 + [H]", "enthalpy_of_homolysis_kcal_per_mol": 111.4}
{"bond": "C-H", "radicals_formed": "C=C[C]1OCC(C=C[Si](C)(C)C)(S(=O)(=O)c2ccccc2)S1 + [H]", "enthalpy_of_homolysis_kcal_per_mol": 80.5}
{"bond": "C-H", "radicals_formed": "C=CC1O[CH]C(C=C[Si](C)(C)C)(S(=O)(=O)c2ccccc2)S1 + [H]", "enthalpy_of_homolysis_kcal_per_mol": 93.6}
{"bond": "C-H", "radicals_formed": "C=CC1OCC([C]=C[Si](C)(C)C)(S(=O)(=O)c2ccccc2)S1 + [H]", "enthalpy_of_homolysis_kcal_per_mol": 106.0}
{"bond": "C-H", "radicals_formed": "C=CC1OCC(C=[C][Si](C)(C)C)(S(=O)(=O)c2ccccc2)S1 + [H]", "enthalpy_of_homolysis_kcal_per_mol": 101.5}
{"bond": "C-H", "radicals_formed": "[CH2][Si](C)(C)C=CC1(S(=O)(=O)c2ccccc2)COC(C=C)S1 + [H]", "enthalpy_of_homolysis_kcal_per_mol": 101.4}
{"bond": "C-H", "radicals_formed": "C=CC1OCC(C=C[Si](C)(C)C)(S(=O)(=O)c2[c]cccc2)S1 + [H]", "enthalpy_of_homolysis_kcal_per_mol": 114.3}
{"bond": "C-H", "radicals_formed": "C=CC1OCC(C=C[Si](C)(C)C)(S(=O)(=O)c2c[c]ccc2)S1 + [H]", "enthalpy_of_homolysis_kcal_per_mol": 113.1}
{"bond": "C-H", "radicals_formed": "C=CC1OCC(C=C[Si](C)(C)C)(S(=O)(=O)c2cc[c]cc2)S1 + [H]", "enthalpy_of_homolysis_kcal_per_mol": 112.9}

**C=CC(N)OC(C)=N**

{"bond": "C-C", "radicals_formed": "[CH]=C + CC(=N)O[CH]N", "enthalpy_of_homolysis_kcal_per_mol": 99.4}
{"bond": "C-N", "radicals_formed": "C=C[CH]OC(C)=N + [NH2]", "enthalpy_of_homolysis_kcal_per_mol": 77.2}
{"bond": "C-O", "radicals_formed": "C=C[CH]N + CC(=N)[O]", "enthalpy_of_homolysis_kcal_per_mol": 65.2}
{"bond": "C-O", "radicals_formed": "C=CC(N)[O] + C[C]=N", "enthalpy_of_homolysis_kcal_per_mol": 99.8}
{"bond": "C-C", "radicals_formed": "C=CC(N)O[C]=N + [CH3]", "enthalpy_of_homolysis_kcal_per_mol": 93.8}
{"bond": "C-H", "radicals_formed": "[CH]=CC(N)OC(C)=N + [H]", "enthalpy_of_homolysis_kcal_per_mol": 111.9}
{"bond": "C-H", "radicals_formed": "C=[C]C(N)OC(C)=N + [H]", "enthalpy_of_homolysis_kcal_per_mol": 110.7}
{"bond": "C-H", "radicals_formed": "C=C[C](N)OC(C)=N + [H]", "enthalpy_of_homolysis_kcal_per_mol": 83.8}
{"bond": "N-H", "radicals_formed": "C=CC([NH])OC(C)=N + [H]", "enthalpy_of_homolysis_kcal_per_mol": 105.8}
{"bond": "C-H", "radicals_formed": "[CH2]C(=N)OC(N)C=C + [H]", "enthalpy_of_homolysis_kcal_per_mol": 98.8}
{"bond": "N-H", "radicals_formed": "C=CC(N)OC(C)=[N] + [H]", "enthalpy_of_homolysis_kcal_per_mol": 98.5}

**COC(=O)c1cccc(NC(=O)CN(C)C)c1**

{"bond": "C-O", "radicals_formed": "[CH3] + CN(C)CC(=O)Nc1cccc(C([O])=O)c1", "enthalpy_of_homolysis_kcal_per_mol": 87.3}
{"bond": "C-O", "radicals_formed": "C[O] + CN(C)CC(=O)Nc1cccc([C]=O)c1", "enthalpy_of_homolysis_kcal_per_mol": 100.3}
{"bond": "C-C", "radicals_formed": "CO[C]=O + CN(C)CC(=O)Nc1c[c]ccc1", "enthalpy_of_homolysis_kcal_per_mol": 107.7}
{"bond": "C-N", "radicals_formed": "COC(=O)c1c[c]ccc1 + CN(C)CC([NH])=O", "enthalpy_of_homolysis_kcal_per_mol": 115.1}
{"bond": "C-N", "radicals_formed": "COC(=O)c1cccc([NH])c1 + CN(C)C[C]=O", "enthalpy_of_homolysis_kcal_per_mol": 86.4}
{"bond": "C-C", "radicals_formed": "COC(=O)c1cccc(N[C]=O)c1 + [CH2]N(C)C", "enthalpy_of_homolysis_kcal_per_mol": 82.2}
{"bond": "C-N", "radicals_formed": "[CH2]C(=O)Nc1cccc(C(=O)OC)c1 + C[N]C", "enthalpy_of_homolysis_kcal_per_mol": 78.7}
{"bond": "C-N", "radicals_formed": "C[N]CC(=O)Nc1cccc(C(=O)OC)c1 + [CH3]", "enthalpy_of_homolysis_kcal_per_mol": 78.1}
{"bond": "C-H", "radicals_formed": "[CH2]OC(=O)c1cccc(NC(=O)CN(C)C)c1 + [H]", "enthalpy_of_homolysis_kcal_per_mol": 98.8}
{"bond": "C-H", "radicals_formed": "COC(=O)c1[c]ccc(NC(=O)CN(C)C)c1 + [H]", "enthalpy_of_homolysis_kcal_per_mol": 115.4}
{"bond": "C-H", "radicals_formed": "COC(=O)c1c[c]cc(NC(=O)CN(C)C)c1 + [H]", "enthalpy_of_homolysis_kcal_per_mol": 112.5}
{"bond": "C-H", "radicals_formed": "COC(=O)c1cc[c]c(NC(=O)CN(C)C)c1 + [H]", "enthalpy_of_homolysis_kcal_per_mol": 113.4}
{"bond": "N-H", "radicals_formed": "COC(=O)c1cccc([N]C(=O)CN(C)C)c1 + [H]", "enthalpy_of_homolysis_kcal_per_mol": 102.5}
{"bond": "C-H", "radicals_formed": "COC(=O)c1cccc(NC(=O)[CH]N(C)C)c1 + [H]", "enthalpy_of_homolysis_kcal_per_mol": 89.8}
{"bond": "C-H", "radicals_formed": "[CH2]N(C)CC(=O)Nc1cccc(C(=O)OC)c1 + [H]", "enthalpy_of_homolysis_kcal_per_mol": 93.7}
{"bond": "C-H", "radicals_formed": "COC(=O)c1[c]c(NC(=O)CN(C)C)ccc1 + [H]", "enthalpy_of_homolysis_kcal_per_mol": 114.2}

**COOC(=O)CCCl**

{"bond": "C-O", "radicals_formed": "[CH3] + [O]OC(=O)CCCl", "enthalpy_of_homolysis_kcal_per_mol": 75.3}
{"bond": "O-O", "radicals_formed": "C[O] + [O]C(=O)CCCl", "enthalpy_of_homolysis_kcal_per_mol": 38.0}
{"bond": "C-O", "radicals_formed": "CO[O] + O=[C]CCCl", "enthalpy_of_homolysis_kcal_per_mol": 78.1}
{"bond": "C-C", "radicals_formed": "[CH2]C(=O)OOC + [CH2]Cl", "enthalpy_of_homolysis_kcal_per_mol": 84.9}
{"bond": "C-Cl", "radicals_formed": "[CH2]CC(=O)OOC + [Cl]", "enthalpy_of_homolysis_kcal_per_mol": 84.4}
{"bond": "C-H", "radicals_formed": "COOC(=O)[CH]CCl + [H]", "enthalpy_of_homolysis_kcal_per_mol": 95.7}
{"bond": "C-H", "radicals_formed": "COOC(=O)C[CH]Cl + [H]", "enthalpy_of_homolysis_kcal_per_mol": 98.5}